## Bond dissociation enthalpy by substituent (computed, gas phase, 298.15 K, from a machine-learned potential, ±0.02 eV)

| substituent | molecule | product | bond dissociation enthalpy (eV) |
| --- | --- | --- | --- |
| carbamoyl | NC(=O)N1CCN(S)CC1 | NC(=O)N1[CH]CN(S)CC1 + [H] | 4.008 |
| methylthio | CSN1CCN(S)CC1 | CSN1[CH]CN(S)CC1 + [H] | 4.070 |
| ethynyl | C#CN1CCN(S)CC1 | C#CN1[CH]CN(S)CC1 + [H] | 4.099 |
| acetamido | CC(=O)NN1CCN(S)CC1 | CC(=O)NN1[CH]CN(S)CC1 + [H] | 4.119 |
| formyl | O=CN1CCN(S)CC1 | O=CN1[CH]CN(S)CC1 + [H] | 4.205 |

| substituent | molecule | product | bond dissociation enthalpy (eV) |
| --- | --- | --- | --- |
| bromo | CC(C)(N)CBr | [CH3] + C[C](N)CBr | 3.267 |
| isopropyl | CC(C)CC(C)(C)N | C[C](N)CC(C)C + [CH3] | 3.467 |
| mercapto | CC(C)(N)CS | [CH3] + C[C](N)CS | 3.514 |
| amino | CC(C)(N)CN | [CH3] + C[C](N)CN | 3.527 |
| cyclopropyl | CC(C)(N)CC1CC1 | [CH3] + C[C](N)CC1CC1 | 3.541 |